# Conformers (calculated, gas phase, atoms numbered as in the SMILES, hydrogens last, from a machine-learned potential, ±0.004 eV)

## O=C(Cc1cccs1)OCc1cccs1

| conformer | shape | relative energy (eV) |
| --- | --- | --- |
| 1 | O1-C2-C3-C4 91°; C2-C3-C4-C5 -108°; O1-C2-O9-C10 -11°; C2-O9-C10-C11 -82°; O9-C10-C11-C12 87° | 0.000 |
| 2 | O1-C2-C3-C4 -13°; C2-C3-C4-C5 98°; O1-C2-O9-C10 -4°; C2-O9-C10-C11 -83°; O9-C10-C11-C12 93° | 0.043 |
| 3 | O1-C2-C3-C4 -8°; C2-C3-C4-C5 93°; O1-C2-O9-C10 2°; C2-O9-C10-C11 82°; O9-C10-C11-C12 -89° | 0.045 |
| 4 | O1-C2-C3-C4 -129°; C2-C3-C4-C5 -95°; O1-C2-O9-C10 -2°; C2-O9-C10-C11 -84°; O9-C10-C11-C12 90° | 0.046 |
| 5 | O1-C2-C3-C4 20°; C2-C3-C4-C5 -95°; O1-C2-O9-C10 -2°; C2-O9-C10-C11 -81°; O9-C10-C11-C12 93° | 0.048 |

## CC[C@H]1COC[C@H]2CCN(C(=O)O[Si](C)(C)C)CC[C@@H]12

| conformer | shape | relative energy (eV) |
| --- | --- | --- |
| 1 | C1-C2-C3-C4 176°; C9-N10-C11-O12 173°; N10-C11-O13-Si14 170°; C11-O13-Si14-C15 -58°; C2 on C3 equatorial; C8 on C7 equatorial; C19 on C20 axial | 0.000 |
| 2 | C1-C2-C3-C4 78°; C9-N10-C11-O12 -178°; N10-C11-O13-Si14 -180°; C11-O13-Si14-C15 -63°; C2 on C3 equatorial; C8 on C7 equatorial; C19 on C20 axial | 0.066 |
| 3 | C1-C2-C3-C4 77°; C9-N10-C11-O12 -179°; N10-C11-O13-Si14 178°; C11-O13-Si14-C15 -62°; C2 on C3 equatorial; C8 on C7 equatorial; C19 on C20 axial | 0.066 |
| 4 | C1-C2-C3-C4 71°; C9-N10-C11-O12 -175°; N10-C11-O13-Si14 179°; C11-O13-Si14-C15 62°; C2 on C3 equatorial; C8 on C7 equatorial; C19 on C20 axial | 0.111 |
| 5 | C1-C2-C3-C4 81°; C9-N10-C11-O12 3°; N10-C11-O13-Si14 178°; C11-O13-Si14-C15 -62°; C2 on C3 axial; C8 on C7 axial; C19 on C20 equatorial | 0.175 |

## CC[C@H]1COC[C@@H]2CCN(C(=O)O[Si](C)(C)C)CC[C@H]12

| conformer | shape | relative energy (eV) |
| --- | --- | --- |
| 1 | C1-C2-C3-C4 74°; C9-N10-C11-O12 -173°; N10-C11-O13-Si14 -175°; C11-O13-Si14-C15 61°; C2 on C3 axial; C8 on C7 equatorial; C19 on C20 axial | 0.000 |
| 2 | C1-C2-C3-C4 59°; C9-N10-C11-O12 174°; N10-C11-O13-Si14 179°; C11-O13-Si14-C15 -179°; C2 on C3 equatorial; C8 on C7 axial; C19 on C20 equatorial | 0.025 |
| 3 | C1-C2-C3-C4 -179°; C9-N10-C11-O12 -169°; N10-C11-O13-Si14 180°; C11-O13-Si14-C15 -62°; C2 on C3 axial; C8 on C7 equatorial; C19 on C20 axial | 0.031 |
| 4 | C1-C2-C3-C4 76°; C9-N10-C11-O12 0°; N10-C11-O13-Si14 -180°; C11-O13-Si14-C15 63°; C2 on C3 axial; C8 on C7 equatorial; C19 on C20 axial | 0.035 |
| 5 | C1-C2-C3-C4 -70°; C9-N10-C11-O12 -3°; N10-C11-O13-Si14 -176°; C11-O13-Si14-C15 -64°; C2 on C3 equatorial; C8 on C7 axial; C19 on C20 equatorial | 0.057 |

## CC[C@H]1COC[C@@H]2CCN(C(=O)O[Si](C)(C)C)CC[C@@H]12

| conformer | shape | relative energy (eV) |
| --- | --- | --- |
| 1 | C1-C2-C3-C4 76°; C9-N10-C11-O12 7°; N10-C11-O13-Si14 -179°; C11-O13-Si14-C15 -63°; C2 on C3 axial; C8 on C7 equatorial; C19 on C20 equatorial | 0.000 |
| 2 | C1-C2-C3-C4 73°; C9-N10-C11-O12 -6°; N10-C11-O13-Si14 -179°; C11-O13-Si14-C15 -62°; C2 on C3 axial; C8 on C7 equatorial; C19 on C20 equatorial | 0.010 |
| 3 | C1-C2-C3-C4 68°; C9-N10-C11-O12 10°; N10-C11-O13-Si14 171°; C11-O13-Si14-C15 -60°; C2 on C3 axial; C8 on C7 equatorial; C19 on C20 equatorial | 0.079 |
| 4 | C1-C2-C3-C4 176°; C9-N10-C11-O12 170°; N10-C11-O13-Si14 179°; C11-O13-Si14-C15 -61° | 0.133 |

## F[C@H]1CCCCN1

| conformer | shape | relative energy (eV) |
| --- | --- | --- |
| 1 | F1 on C2 axial | 0.000 |
| 2 | F1 on C2 equatorial | 0.176 |
| 3 | F1 on C2 equatorial | 0.218 |
| 4 | differs in other angles | 0.249 |

17
F[C@H]1CCCCN1 conformer 1, 0.000 eV
F -1.215 1.727 -0.631
C -0.675 1.165 0.560
C -1.232 -0.236 0.683
C -0.647 -1.154 -0.384
C 0.876 -1.090 -0.353
C 1.340 0.347 -0.511
N 0.737 1.172 0.538
H -1.025 1.817 1.359
H -0.975 -0.607 1.677
H -2.317 -0.188 0.611
H -0.993 -2.175 -0.228
H -1.004 -0.837 -1.366
H 1.304 -1.702 -1.148
H 1.242 -1.478 0.600
H 1.074 0.707 -1.511
H 2.421 0.415 -0.407
H 1.089 2.118 0.512

17
F[C@H]1CCCCN1 conformer 2, 0.176 eV
F 1.362 -1.300 -1.984
C 0.861 -0.379 -1.082
C -0.636 -0.266 -1.239
C -1.204 0.672 -0.177
C -0.768 0.222 1.213
C 0.745 0.094 1.266
N 1.192 -0.846 0.238
H 1.349 0.576 -1.330
H -1.049 -1.268 -1.122
H -0.863 0.086 -2.245
H -2.290 0.707 -0.252
H -0.840 1.688 -0.357
H -1.104 0.932 1.969
H -1.211 -0.749 1.442
H 1.191 1.092 1.134
H 1.070 -0.286 2.233
H 2.195 -0.974 0.294

17
F[C@H]1CCCCN1 conformer 3, 0.218 eV
F -0.090 2.716 -0.437
C 0.234 1.446 -0.002
C -1.006 0.784 0.560
C -0.666 -0.645 0.983
C -0.021 -1.409 -0.170
C 1.168 -0.628 -0.721
N 0.827 0.742 -1.109
H 0.997 1.546 0.775
H -1.388 1.365 1.400
H -1.771 0.779 -0.220
H 0.032 -0.613 1.825
H -1.561 -1.156 1.337
H -0.754 -1.551 -0.969
H 0.298 -2.400 0.156
H 1.603 -1.127 -1.585
H 1.950 -0.566 0.041
H 0.149 0.718 -1.864

17
F[C@H]1CCCCN1 conformer 4, 0.249 eV
F -0.422 -1.572 -1.330
C -0.725 -1.253 0.029
C 0.591 -1.033 0.734
C 1.398 0.086 0.053
C 0.486 1.111 -0.637
C -0.854 1.190 0.080
N -1.537 -0.105 0.131
H -1.265 -2.129 0.385
H 1.154 -1.964 0.750
H 0.363 -0.769 1.767
H 2.079 -0.345 -0.678
H 2.011 0.582 0.806
H 0.957 2.094 -0.647
H 0.313 0.815 -1.671
H -0.693 1.546 1.102
H -1.515 1.907 -0.403
H -2.340 -0.159 -0.473

## FC(F)[C@H]1N[C@@H]1S

| conformer | shape | relative energy (eV) |
| --- | --- | --- |
| 1 | F1-C2-C4-N5 89°; N5-C6-S7-H12 81° | 0.000 |
| 2 | F1-C2-C4-N5 -155°; N5-C6-S7-H12 -139° | 0.060 |
| 3 | F1-C2-C4-N5 79°; N5-C6-S7-H12 83° | 0.068 |
| 4 | F1-C2-C4-N5 80°; N5-C6-S7-H12 -25° | 0.096 |
| 5 | F1-C2-C4-N5 -169°; N5-C6-S7-H12 -137° | 0.098 |

12
FC(F)[C@H]1N[C@@H]1S conformer 1, 0.000 eV
F 0.519 -2.594 0.570
C 0.898 -1.292 0.602
F 2.171 -1.238 0.131
C -0.001 -0.481 -0.268
N -1.194 0.032 0.408
C -0.151 0.967 -0.017
S -0.367 1.985 -1.458
H 0.890 -0.957 1.638
H -0.082 -0.830 -1.289
H -1.967 0.064 -0.248
H 0.398 1.420 0.796
H -1.113 2.924 -0.864

12
FC(F)[C@H]1N[C@@H]1S conformer 2, 0.060 eV
F -1.060 0.994 1.854
C -0.924 -0.229 1.276
F -0.703 -1.116 2.277
C 0.237 -0.217 0.339
N 0.148 -1.206 -0.735
C 0.038 0.218 -1.058
S 1.392 0.975 -1.939
H -1.858 -0.492 0.782
H 1.197 -0.019 0.798
H 1.078 -1.542 -0.963
H -0.949 0.514 -1.384
H 1.404 2.120 -1.248

12
FC(F)[C@H]1N[C@@H]1S conformer 3, 0.068 eV
F -2.293 -1.203 0.736
C -1.400 -0.939 -0.253
F -0.695 -2.070 -0.478
C -0.501 0.181 0.171
N 0.582 -0.163 1.089
C 0.905 0.246 -0.278
S 1.537 1.872 -0.624
H -1.962 -0.703 -1.156
H -1.019 1.122 0.314
H 0.740 0.614 1.721
H 1.290 -0.552 -0.895
H 2.816 1.594 -0.345

12
FC(F)[C@H]1N[C@@H]1S conformer 4, 0.096 eV
F -1.358 2.074 -0.645
C -0.180 1.539 -0.230
F 0.651 1.530 -1.308
C -0.400 0.146 0.267
N -0.511 -0.955 -0.696
C 0.677 -0.854 0.141
S 0.974 -2.136 1.346
H 0.246 2.204 0.519
H -1.079 0.084 1.107
H -0.306 -0.622 -1.633
H 1.599 -0.531 -0.325
H -0.314 -2.480 1.456